Conformers (calculated, isolated molecules, atoms numbered as in the SMILES, hydrogens last, ±0.4 kJ/mol):

**C#Cc1onnc1/N=N/c1cnn(COc2cocn2)n1**

conformer: shape | ΔE (kJ/mol)
1: N6-C7-N8-N9 -1°; N8-N9-C10-C11 -1°; N12-N13-C14-O15 83°; N13-C14-O15-C16 77°; C14-O15-C16-C17 -137° | 0.00
2: N6-C7-N8-N9 0°; N8-N9-C10-C11 0°; N12-N13-C14-O15 -92°; N13-C14-O15-C16 77°; C14-O15-C16-C17 -134° | 0.77
3: N6-C7-N8-N9 178°; N8-N9-C10-C11 -2°; N12-N13-C14-O15 87°; N13-C14-O15-C16 -180°; C14-O15-C16-C17 178° | 4.32
4: N6-C7-N8-N9 2°; N8-N9-C10-C11 1°; N12-N13-C14-O15 89°; N13-C14-O15-C16 178°; C14-O15-C16-C17 -175° | 5.60
5: N6-C7-N8-N9 -1°; N8-N9-C10-C11 -2°; N12-N13-C14-O15 86°; N13-C14-O15-C16 -178°; C14-O15-C16-C17 174° | 5.62

**C#Cc1sc(C(N)=O)c2c1CC[C@@H](NO)C2**

1: S4-C5-C6-N7 14°; C5-C6-N7-H18 174°; C12-C13-N14-O15 -76°; C13-N14-O15-H26 127° | 0.00
2: S4-C5-C6-N7 17°; C5-C6-N7-H18 22°; C12-C13-N14-O15 -169°; C13-N14-O15-H26 -121° | 1.53
3: S4-C5-C6-N7 16°; C5-C6-N7-H18 174°; C12-C13-N14-O15 -56°; C13-N14-O15-H26 -125° | 2.32
4: S4-C5-C6-N7 15°; C5-C6-N7-H18 22°; C12-C13-N14-O15 52°; C13-N14-O15-H26 124° | 4.61
5: S4-C5-C6-N7 13°; C5-C6-N7-H18 21°; C12-C13-N14-O15 69°; C13-N14-O15-H26 -124° | 4.94

**C#Cc1sc(CCO)cc1/C=C/c1cnc([C@@H](O)OC)cn1**

1: S4-C5-C6-C7 -79°; C5-C6-C7-O8 67°; C6-C7-O8-H28 -69°; C9-C10-C11-C12 2°; C11-C12-C13-C14 13°; hydrogen bond O18-H···N15 2.05 Å | 0.00
2: S4-C5-C6-C7 72°; C5-C6-C7-O8 177°; C6-C7-O8-H28 69°; C9-C10-C11-C12 -4°; C11-C12-C13-C14 178°; hydrogen bond O18-H···N15 2.07 Å | 1.46
3: S4-C5-C6-C7 -62°; C5-C6-C7-O8 -58°; C6-C7-O8-H28 -63°; C9-C10-C11-C12 1°; C11-C12-C13-C14 -179°; hydrogen bond O18-H···N15 2.05 Å | 4.37
4: S4-C5-C6-C7 92°; C5-C6-C7-O8 67°; C6-C7-O8-H28 -171°; C9-C10-C11-C12 -1°; C11-C12-C13-C14 -180°; hydrogen bond O18-H···N15 1.99 Å | 4.74
5: S4-C5-C6-C7 166°; C5-C6-C7-O8 65°; C6-C7-O8-H28 64°; C9-C10-C11-C12 2°; C11-C12-C13-C14 10°; hydrogen bond O18-H···N15 2.05 Å | 6.25